# Conformers (computed, gas phase, atoms numbered as in the SMILES, hydrogens last, machine-learned potential, ±0.004 eV)

## C=CCC[C@H](Br)[C@H]1CO1

{"conformer": "1", "shape": "C1-C2-C3-C4 115°; C2-C3-C4-C5 -61°; C3-C4-C5-Br6 -66°; C4-C5-C7-C8 -144°", "delta_e_ev": 0.000}
{"conformer": "2", "shape": "C1-C2-C3-C4 -113°; C2-C3-C4-C5 68°; C3-C4-C5-Br6 -174°; C4-C5-C7-C8 -153°", "delta_e_ev": 0.024}
{"conformer": "3", "shape": "C1-C2-C3-C4 1°; C2-C3-C4-C5 -178°; C3-C4-C5-Br6 -66°; C4-C5-C7-C8 -145°", "delta_e_ev": 0.044}
{"conformer": "4", "shape": "C1-C2-C3-C4 117°; C2-C3-C4-C5 176°; C3-C4-C5-Br6 -178°; C4-C5-C7-C8 -154°", "delta_e_ev": 0.051}
{"conformer": "5", "shape": "C1-C2-C3-C4 -116°; C2-C3-C4-C5 -180°; C3-C4-C5-Br6 -177°; C4-C5-C7-C8 -154°", "delta_e_ev": 0.055}

## C=CCC[C@H](Br)SC

{"conformer": "1", "shape": "C1-C2-C3-C4 115°; C2-C3-C4-C5 -61°; C3-C4-C5-Br6 -64°; C4-C5-S7-C8 -173°", "delta_e_ev": 0.000}
{"conformer": "2", "shape": "C1-C2-C3-C4 -117°; C2-C3-C4-C5 60°; C3-C4-C5-Br6 -170°; C4-C5-S7-C8 -171°", "delta_e_ev": 0.015}
{"conformer": "3", "shape": "C1-C2-C3-C4 117°; C2-C3-C4-C5 -178°; C3-C4-C5-Br6 -64°; C4-C5-S7-C8 -173°", "delta_e_ev": 0.040}
{"conformer": "4", "shape": "C1-C2-C3-C4 -116°; C2-C3-C4-C5 -176°; C3-C4-C5-Br6 69°; C4-C5-S7-C8 -169°", "delta_e_ev": 0.041}
{"conformer": "5", "shape": "C1-C2-C3-C4 0°; C2-C3-C4-C5 -179°; C3-C4-C5-Br6 68°; C4-C5-S7-C8 -169°", "delta_e_ev": 0.054}

## C=CCC[C@H](Br)c1ccc(C)cc1

{"conformer": "1", "shape": "C1-C2-C3-C4 -120°; C2-C3-C4-C5 63°; C3-C4-C5-Br6 -176°; C4-C5-C7-C8 57°", "delta_e_ev": 0.000}
{"conformer": "2", "shape": "C1-C2-C3-C4 -120°; C2-C3-C4-C5 63°; C3-C4-C5-Br6 -177°; C4-C5-C7-C8 -123°", "delta_e_ev": 0.001}
{"conformer": "3", "shape": "C1-C2-C3-C4 118°; C2-C3-C4-C5 177°; C3-C4-C5-Br6 -176°; C4-C5-C7-C8 51°", "delta_e_ev": 0.037}
{"conformer": "4", "shape": "C1-C2-C3-C4 -118°; C2-C3-C4-C5 -179°; C3-C4-C5-Br6 -176°; C4-C5-C7-C8 54°", "delta_e_ev": 0.037}
{"conformer": "5", "shape": "C1-C2-C3-C4 0°; C2-C3-C4-C5 179°; C3-C4-C5-Br6 -176°; C4-C5-C7-C8 52°", "delta_e_ev": 0.045}

## C=CCC[C@H](Br)c1ccc(N)cc1

{"conformer": "1", "shape": "C1-C2-C3-C4 -119°; C2-C3-C4-C5 62°; C3-C4-C5-Br6 -176°; C4-C5-C7-C8 -126°; C9-C10-N11-H24 -157°", "delta_e_ev": 0.000}
{"conformer": "2", "shape": "C1-C2-C3-C4 113°; C2-C3-C4-C5 -62°; C3-C4-C5-Br6 -64°; C4-C5-C7-C8 49°; C9-C10-N11-H24 156°", "delta_e_ev": 0.015}
{"conformer": "3", "shape": "C1-C2-C3-C4 119°; C2-C3-C4-C5 177°; C3-C4-C5-Br6 -175°; C4-C5-C7-C8 -128°; C9-C10-N11-H24 -157°", "delta_e_ev": 0.034}
{"conformer": "4", "shape": "C1-C2-C3-C4 -118°; C2-C3-C4-C5 -180°; C3-C4-C5-Br6 -175°; C4-C5-C7-C8 -126°; C9-C10-N11-H24 -157°", "delta_e_ev": 0.036}
{"conformer": "5", "shape": "C1-C2-C3-C4 1°; C2-C3-C4-C5 178°; C3-C4-C5-Br6 -175°; C4-C5-C7-C8 51°; C9-C10-N11-H24 157°", "delta_e_ev": 0.044}

## C=CCC[C@H](Br)c1ccc([N+](=O)[O-])cc1

{"conformer": "1", "shape": "C1-C2-C3-C4 -121°; C2-C3-C4-C5 62°; C3-C4-C5-Br6 -178°; C4-C5-C7-C8 -122°; C9-C10-N11-O12 -2°", "delta_e_ev": 0.000}
{"conformer": "2", "shape": "C1-C2-C3-C4 114°; C2-C3-C4-C5 -60°; C3-C4-C5-Br6 -63°; C4-C5-C7-C8 58°; C9-C10-N11-O12 179°", "delta_e_ev": 0.009}
{"conformer": "3", "shape": "C1-C2-C3-C4 116°; C2-C3-C4-C5 177°; C3-C4-C5-Br6 -176°; C4-C5-C7-C8 -122°; C9-C10-N11-O12 178°", "delta_e_ev": 0.041}
{"conformer": "4", "shape": "C1-C2-C3-C4 -119°; C2-C3-C4-C5 -179°; C3-C4-C5-Br6 -176°; C4-C5-C7-C8 55°; C9-C10-N11-O12 178°", "delta_e_ev": 0.045}
{"conformer": "5", "shape": "C1-C2-C3-C4 0°; C2-C3-C4-C5 179°; C3-C4-C5-Br6 -176°; C4-C5-C7-C8 -126°; C9-C10-N11-O12 179°", "delta_e_ev": 0.052}

## C=CCCC[C@H](Br)C(=C)C

{"conformer": "1", "shape": "C1-C2-C3-C4 119°; C2-C3-C4-C5 -65°; C3-C4-C5-C6 180°; C4-C5-C6-Br7 -177°; C5-C6-C8-C9 -127°", "delta_e_ev": 0.000}
{"conformer": "2", "shape": "C1-C2-C3-C4 -118°; C2-C3-C4-C5 -178°; C3-C4-C5-C6 179°; C4-C5-C6-Br7 -177°; C5-C6-C8-C9 -127°", "delta_e_ev": 0.001}
{"conformer": "3", "shape": "C1-C2-C3-C4 -118°; C2-C3-C4-C5 175°; C3-C4-C5-C6 63°; C4-C5-C6-Br7 -180°; C5-C6-C8-C9 -126°", "delta_e_ev": 0.012}
{"conformer": "4", "shape": "C1-C2-C3-C4 -118°; C2-C3-C4-C5 179°; C3-C4-C5-C6 -180°; C4-C5-C6-Br7 -69°; C5-C6-C8-C9 -126°", "delta_e_ev": 0.014}
{"conformer": "5", "shape": "C1-C2-C3-C4 -112°; C2-C3-C4-C5 -64°; C3-C4-C5-C6 -179°; C4-C5-C6-Br7 -177°; C5-C6-C8-C9 -127°", "delta_e_ev": 0.025}